A distorted molecule: calculated positions (Å), relaxed positions (Å), forces (eV/Å, ±0.009) and work on the way back, half of force times distance (eV); atoms in the order of the SMILES, hydrogens last

CS/C=C(/c1ccncc1)C1CC1

atom x y z x0 y0 z0 Fx Fy Fz work
C1 -3.583 -1.627 -1.344 -3.583 -1.627 -1.344 -0.010 0.043 -0.002 0.000
S2 -2.770 -1.014 0.144 -2.770 -1.014 0.144 0.012 -0.014 -0.007 0.000
C3 -1.247 -0.534 -0.548 -1.247 -0.534 -0.548 -0.055 -0.024 -0.044 0.000
C4 -0.282 0.095 0.147 -0.282 0.095 0.147 0.062 0.071 0.012 0.000
C5 0.970 0.501 -0.518 0.970 0.501 -0.518 -0.265 -1.287 -0.919 0.000
C6 1.675 1.629 -0.095 1.675 1.629 -0.095 1.682 0.738 -0.772 0.000
C7 2.831 2.005 -0.765 2.831 2.005 -0.765 1.023 -1.412 -2.152 0.000
N8 3.447 1.209 -2.013 3.344 1.342 -1.805 -0.402 6.438 6.095 1.083
C9 2.676 0.252 -2.196 2.676 0.252 -2.196 -0.516 -3.901 -3.015 0.000
C10 1.511 -0.204 -1.597 1.511 -0.204 -1.597 -1.212 0.347 1.371 0.000
C11 -0.504 0.459 1.575 -0.504 0.459 1.575 -0.021 0.021 -0.009 0.000
C12 0.566 0.201 2.598 0.566 0.201 2.598 0.021 -0.030 -0.013 0.000
C13 -0.677 -0.641 2.593 -0.677 -0.641 2.593 0.015 0.006 0.007 0.000
H14 -3.030 -2.458 -1.772 -3.030 -2.458 -1.772 0.011 -0.014 -0.004 0.000
H15 -4.567 -1.974 -1.039 -4.567 -1.974 -1.039 -0.003 -0.003 0.001 0.000
H16 -3.699 -0.831 -2.076 -3.699 -0.831 -2.076 0.003 -0.019 0.017 0.000
H17 -1.127 -0.749 -1.603 -1.127 -0.749 -1.603 -0.004 0.021 0.013 0.000
H18 1.324 2.213 0.743 1.324 2.213 0.743 0.061 0.075 0.008 0.000
H19 3.377 2.884 -0.448 3.377 2.884 -0.448 0.131 -0.147 -0.258 0.000
H20 3.103 -0.291 -3.030 3.103 -0.291 -3.030 -0.635 -0.978 -0.329 0.000
H21 1.048 -1.114 -1.953 1.048 -1.114 -1.953 0.102 0.063 -0.009 0.000
H22 -1.117 1.338 1.736 -1.117 1.338 1.736 0.005 -0.005 -0.005 0.000
H23 1.479 -0.257 2.246 1.479 -0.257 2.246 -0.006 0.000 0.010 0.000
H24 0.693 0.921 3.391 0.693 0.921 3.391 -0.001 0.013 0.011 0.000
H25 -0.592 -1.655 2.234 -0.592 -1.655 2.234 0.004 -0.007 -0.005 0.000
H26 -1.403 -0.492 3.377 -1.403 -0.492 3.377 0.000 0.005 -0.002 0.000

Sum of the work: 1.083 eV. Energy above the relaxed shape: 1.323 eV